Reaction enthalpies from bond strengths (calculated, isolated molecules, 298.15 K, bond dissociation enthalpies in kJ/mol, ±2 kJ/mol):

CC(=O)OC(C#N)CN(C)C + hydrogen chloride, Cl → CN(C)CC(C#N)OC(=O)CCl + hydrogen, [H][H]
Broken: C-H in CC(=O)OC(C#N)CN(C)C 413.7, Cl-H in hydrogen chloride, Cl 431.1
Formed: C-Cl in CN(C)CC(C#N)OC(=O)CCl 315.5, H-H in hydrogen, [H][H] 435.4
ΔH = 844.8 - 750.9 = 93.9 kJ/mol

N#CC(O)(O)CCO + water, O → hydrogen peroxide, OO + CCC(O)(O)C#N
Broken: O-C in N#CC(O)(O)CCO 405.2, O-H in water, O 496.4
Formed: O-O in hydrogen peroxide, OO 209.5, C-H in CCC(O)(O)C#N 424.6
ΔH = 901.6 - 634.1 = 267.5 kJ/mol

C#CCCC(=O)OC(=O)CS(C)(=O)=O + hydrogen chloride, Cl → chloromethylacetylene, C#CCCl + CC(=O)OC(=O)CS(C)(=O)=O
Broken: C-C in C#CCCC(=O)OC(=O)CS(C)(=O)=O 312.5, Cl-H in hydrogen chloride, Cl 431.1
Formed: C-Cl in chloromethylacetylene, C#CCCl 291.3, C-H in CC(=O)OC(=O)CS(C)(=O)=O 414.7
ΔH = 743.6 - 706.0 = 37.6 kJ/mol

CC#CC1CCC(C#N)C1=O + hydrogen chloride, Cl → CC#CCl + N#CC1CCCC1=O
Broken: C-C in CC#CC1CCC(C#N)C1=O 476.2, Cl-H in hydrogen chloride, Cl 431.1
Formed: C-Cl in CC#CCl 458.8, C-H in N#CC1CCCC1=O 383.3
ΔH = 907.3 - 842.1 = 65.2 kJ/mol